## Calculated geometry (gas phase, Å, at the energy minimum)

25
C11H11BrO2
C -0.535 -2.900 0.524
C -1.430 1.776 -0.990
H 2.417 0.664 -0.081
C 3.376 2.617 -0.340
H 4.167 2.246 -0.983
C 0.955 2.139 -0.453
H -3.454 -0.887 -0.395
H 0.637 -0.336 0.679
C -0.250 1.303 -0.411
C -1.401 -0.721 0.174
C 2.210 1.709 -0.276
C -2.572 -0.264 -0.412
O 0.348 -2.748 -0.271
Br 4.220 2.767 1.428
H -1.439 2.757 -1.447
H -0.093 -4.908 1.040
C -0.248 0.043 0.193
H 0.793 3.190 -0.671
H -1.815 -4.464 1.196
C -2.581 0.999 -0.991
H -0.660 -3.899 2.393
H 3.101 3.627 -0.623
O -1.469 -1.951 0.821
H -3.487 1.375 -1.443
C -0.789 -4.132 1.338
SMILES: CC(=O)Oc1cccc(/C=C/CBr)c1

25
C11H11BrO2
H -0.719 2.443 2.695
C -1.727 2.488 0.879
H 0.671 -3.850 -2.409
C -1.911 2.122 -0.547
H -2.169 2.985 -1.152
C -0.778 2.015 1.701
C 2.510 0.198 1.576
O -0.029 -0.796 -2.232
H -1.069 1.594 -0.981
H 2.968 -1.604 0.468
C -0.071 -0.107 0.586
C 0.232 0.996 1.384
C 2.218 -0.876 0.739
H -1.078 -0.272 0.229
C 1.529 1.125 1.894
H -0.491 -3.000 -3.464
C 0.927 -1.009 0.259
Br -3.450 0.915 -0.758
C 0.129 -1.890 -1.770
H -1.002 -3.676 -1.901
O 0.637 -2.122 -0.523
H -2.412 3.231 1.266
H 1.765 1.967 2.531
C -0.192 -3.189 -2.440
H 3.510 0.311 1.971
SMILES: CC(=O)Oc1cccc(/C=C\CBr)c1

30
C11H16N2O
C -0.596 1.860 -0.994
C 1.112 -2.257 0.870
H -0.083 2.039 1.093
H 0.042 4.491 1.048
N 0.000 -0.313 -0.089
H 2.014 -1.676 0.651
N -1.244 -2.387 0.166
C -0.204 3.952 0.145
C 0.719 -2.019 2.325
C -0.264 2.563 0.164
H -1.880 -2.136 -0.580
H 0.524 -4.326 0.779
O -1.346 -0.209 -1.897
H 0.438 -0.982 2.518
H 0.682 0.183 0.458
H -1.024 4.481 -3.099
C -0.879 2.559 -2.166
C 0.037 -1.779 -0.107
H -1.155 1.996 -3.046
H -0.424 5.723 -1.044
H 1.779 -3.896 -0.383
C -0.685 0.366 -1.043
H 0.314 -2.084 -1.118
C -0.472 4.644 -1.031
H -0.121 -2.656 2.601
C -0.811 3.945 -2.186
H 1.549 -2.267 2.984
H -1.632 -2.013 1.023
H 2.188 -4.075 1.325
C 1.421 -3.728 0.633
SMILES: CC(C)[C@@H](N)NC(=O)c1ccccc1

31
C10H15N3OS2
H -2.045 -1.905 1.725
H -0.082 -0.539 -1.392
N 1.168 -0.321 0.170
H -2.017 -0.931 -0.493
H 2.045 -3.750 -2.511
H -3.638 1.655 -0.890
S -2.377 0.862 1.006
H -0.043 2.190 -0.077
H 1.318 1.291 3.052
H -2.698 2.914 -0.092
N 1.367 -2.091 -1.392
C -1.108 -1.509 1.339
C 1.038 1.374 2.006
H 1.414 2.328 1.636
N 3.372 -3.181 -1.019
O 2.833 -0.127 1.670
H -0.042 1.355 1.901
H -1.547 2.662 -2.126
H -1.804 0.934 -2.205
C -0.114 0.040 -0.473
H -0.550 -1.086 2.174
C -1.385 -0.468 0.266
C -1.563 1.754 -1.524
C 1.745 0.267 1.282
S 3.381 -1.995 0.136
C -0.191 1.502 -0.906
H 0.599 1.685 -1.635
H -0.529 -2.333 0.923
C 1.851 -1.400 -0.386
C -2.663 1.891 -0.467
C 2.264 -3.071 -1.701
SMILES: CC(=O)N(c1ncns1)[C@@H]1CCCS[C@@H]1C